Conformers of COc1[nH]ncc1Nc1cc2snnc2c(C(C)=O)c1C, calculated (isolated molecules, atoms numbered as in the SMILES, hydrogens last, from a machine-learned potential, ±0.4 kJ/mol)

conformer	shape	relative energy (kJ/mol)
1	C1-O2-C3-N4 -173°; C6-C7-N8-C9 -90°; C7-N8-C9-C10 -10°; C15-C16-C17-C18 56°	0.0
2	C1-O2-C3-N4 -174°; C6-C7-N8-C9 -87°; C7-N8-C9-C10 -11°; C15-C16-C17-C18 -54°	0.3